Computed tautomers (gas phase, 298.15 K, ±0.5 kcal/mol):

| tautomer A | tautomer B | ΔH (A to B) (kcal/mol) | ΔG (A to B) (kcal/mol) |
| --- | --- | --- | --- |
| CC(C)(C)c1cnc(=S)[nH]c1 | CC(C)(C)c1cnc(S)nc1 | -6.6 | -6.8 |
| CC(C)(C)C1=NCC(=O)C=N1 | CC(C)(C)c1ncc(O)cn1 | -19.0 | -18.5 |
| CC(C)(C)C1=NCC(=S)C=N1 | CC(C)(C)c1ncc(S)cn1 | -25.1 | -25.9 |
| CC(C)=c1cnc(=C(O)O)nc1 | CC(C)c1cnc(C(=O)O)nc1 | -27.1 | -26.9 |